# Reaction energies (computed, gas phase, 298.15 K, from a machine-learned potential, ±0.6 kcal/mol)

reaction	type	ΔH (kcal/mol)
O=[N+]([O-])OC1CCCC1O → O=[N+]([O-])OC1C=CCC1 + water (O)	loss of water	9.5
O=[N+]([O-])OC1CCCC1O + chlorine (ClCl) → O=[N+]([O-])OC1CCCC1(O)Cl + hydrogen chloride (Cl)	chlorination of a saturated carbon	-33.6